**Heats of reaction, calculated (gas phase, 298.15 K, from a machine-learned potential, ±0.8 kcal/mol)**

reaction	heat of reaction (kcal/mol)
CC(N)C(=O)NCF + water, O ⇌ alanine, CC(N)C(=O)O + NCF	3.3
CC(N)C(=O)NCF + methane, C ⇌ CC(C)N + O=CNCF	10.7
CC(N)C(=O)NCF + chlorine, ClCl ⇌ CC(N)C(=O)NC(F)Cl + hydrogen chloride, Cl	-29.6
CC(N)C(=O)NCF + chlorine, ClCl ⇌ CC(N)(Cl)C(=O)NCF + hydrogen chloride, Cl	-30.9
O=Cc1ccc2c(CO)c[nH]c2c1 + methanol, CO ⇌ COC(O)c1ccc2c(CO)c[nH]c2c1	-7.1
O=Cc1ccc2c(CO)c[nH]c2c1 + methane, C ⇌ formaldehyde, C=O + Cc1ccc2c(CO)c[nH]c2c1	14.2
O=Cc1ccc2c(CO)c[nH]c2c1 + nitric acid, O[N+](=O)[O-] ⇌ O=Cc1cc([N+](=O)[O-])c2c(CO)c[nH]c2c1 + water, O	-28.4
O=Cc1ccc2c(CO)c[nH]c2c1 ⇌ O=Cc1ccc2c(C=O)c[nH]c2c1 + hydrogen, [H][H]	12.6
O=Cc1ccc2c(CO)c[nH]c2c1 + chlorine, ClCl ⇌ O=Cc1ccc2c(CO)c[nH]c2c1Cl + hydrogen chloride, Cl	-27.9
O=Cc1ccc2c(CO)c[nH]c2c1 + hydroxylamine, NO ⇌ OCc1c[nH]c2cc(C=NO)ccc12 + water, O	-11.5
O=Cc1ccc2c(CO)c[nH]c2c1 + methylamine, CN ⇌ CN=Cc1ccc2c(CO)c[nH]c2c1 + water, O	-4.4
O=Cc1ccc2c(CO)c[nH]c2c1 + chlorine, ClCl ⇌ O=Cc1ccc2c(C(O)Cl)c[nH]c2c1 + hydrogen chloride, Cl	-32.4